## Computed conformers (gas phase, atoms numbered as in the SMILES, hydrogens last, ±0.004 eV)

### FC(F)(F)c1cc(Br)c2c(c1)[C@@H](COC1CCCC1)C2

conformer	shape	ΔE (eV)
1	F1-C2-C5-C6 -151°; C10-C12-C13-O14 -69°; C12-C13-O14-C15 180°; C13-O14-C15-C16 176°	0.000
2	F1-C2-C5-C6 17°; C10-C12-C13-O14 -71°; C12-C13-O14-C15 175°; C13-O14-C15-C16 68°	0.005
3	F1-C2-C5-C6 154°; C10-C12-C13-O14 -71°; C12-C13-O14-C15 171°; C13-O14-C15-C16 169°	0.006
4	F1-C2-C5-C6 38°; C10-C12-C13-O14 171°; C12-C13-O14-C15 -179°; C13-O14-C15-C16 -173°	0.020
5	F1-C2-C5-C6 -156°; C10-C12-C13-O14 49°; C12-C13-O14-C15 177°; C13-O14-C15-C16 -174°	0.024

### FC(F)(F)c1cc(NCc2nccs2)cnn1

conformer	shape	ΔE (eV)
1	F1-C2-C5-C6 2°; C6-C7-N8-C9 -8°; C7-N8-C9-C10 -175°; N8-C9-C10-N11 12°	0.000
2	F1-C2-C5-C6 117°; C6-C7-N8-C9 11°; C7-N8-C9-C10 -75°; N8-C9-C10-N11 152°	0.016
3	F1-C2-C5-C6 120°; C6-C7-N8-C9 -179°; C7-N8-C9-C10 178°; N8-C9-C10-N11 1°	0.027
4	F1-C2-C5-C6 122°; C6-C7-N8-C9 18°; C7-N8-C9-C10 64°; N8-C9-C10-N11 39°	0.031

### FC(F)(F)c1cc(NN/C=C(/Cl)[C@@H]2CCCCS2)nnn1

conformer	shape	ΔE (eV)
1	F1-C2-C5-C6 -3°; C6-C7-N8-N9 -18°; C7-N8-N9-C10 138°; N8-N9-C10-C11 147°; C10-C11-C13-C14 70°; C11 on C13 equatorial	0.000
2	F1-C2-C5-C6 1°; C6-C7-N8-N9 17°; C7-N8-N9-C10 103°; N8-N9-C10-C11 130°; C10-C11-C13-C14 -158°; C11 on C13 equatorial	0.064
3	F1-C2-C5-C6 -1°; C6-C7-N8-N9 171°; C7-N8-N9-C10 86°; N8-N9-C10-C11 -175°; C10-C11-C13-C14 -160°; C11 on C13 equatorial	0.123
4	F1-C2-C5-C6 119°; C6-C7-N8-N9 -19°; C7-N8-N9-C10 139°; N8-N9-C10-C11 146°; C10-C11-C13-C14 74°	0.180
5	F1-C2-C5-C6 118°; C6-C7-N8-N9 13°; C7-N8-N9-C10 101°; N8-N9-C10-C11 148°; C10-C11-C13-C14 74°	0.187